Enthalpies of homolysis, calculated (gas phase, 298.15 K, ±2 kJ/mol):

C=CC1C=C(c2ccc(OC)cc2)C1

{"bond": "C-C", "radicals_formed": "[CH]=C + COc1ccc(C2=C[CH]C2)cc1", "enthalpy_of_homolysis_kj_per_mol": 366.3}
{"bond": "C-C", "radicals_formed": "C=CC1C=[C]C1 + COc1cc[c]cc1", "enthalpy_of_homolysis_kj_per_mol": 508.3}
{"bond": "C-O", "radicals_formed": "C=CC1C=C(c2cc[c]cc2)C1 + C[O]", "enthalpy_of_homolysis_kj_per_mol": 426.4}
{"bond": "C-O", "radicals_formed": "C=CC1C=C(c2ccc([O])cc2)C1 + [CH3]", "enthalpy_of_homolysis_kj_per_mol": 256.2}
{"bond": "C-H", "radicals_formed": "[CH]=CC1C=C(c2ccc(OC)cc2)C1 + [H]", "enthalpy_of_homolysis_kj_per_mol": 465.3}
{"bond": "C-H", "radicals_formed": "C=[C]C1C=C(c2ccc(OC)cc2)C1 + [H]", "enthalpy_of_homolysis_kj_per_mol": 450.5}
{"bond": "C-H", "radicals_formed": "C=C[C]1C=C(c2ccc(OC)cc2)C1 + [H]", "enthalpy_of_homolysis_kj_per_mol": 317.2}
{"bond": "C-H", "radicals_formed": "C=CC1[C]=C(c2ccc(OC)cc2)C1 + [H]", "enthalpy_of_homolysis_kj_per_mol": 466.7}
{"bond": "C-H", "radicals_formed": "C=CC1C=C(c2[c]cc(OC)cc2)C1 + [H]", "enthalpy_of_homolysis_kj_per_mol": 472.9}
{"bond": "C-H", "radicals_formed": "C=CC1C=C(c2c[c]c(OC)cc2)C1 + [H]", "enthalpy_of_homolysis_kj_per_mol": 470.2}
{"bond": "C-H", "radicals_formed": "[CH2]Oc1ccc(C2=CC(C=C)C2)cc1 + [H]", "enthalpy_of_homolysis_kj_per_mol": 408.1}
{"bond": "C-H", "radicals_formed": "C=CC1[CH]C(c2ccc(OC)cc2)=C1 + [H]", "enthalpy_of_homolysis_kj_per_mol": 383.4}

C=CC1C=CC1

{"bond": "C-C", "radicals_formed": "[CH]=C + [CH]1C=CC1", "enthalpy_of_homolysis_kj_per_mol": 384.8}
{"bond": "C-H", "radicals_formed": "[CH]=CC1C=CC1 + [H]", "enthalpy_of_homolysis_kj_per_mol": 466.7}
{"bond": "C-H", "radicals_formed": "C=[C]C1C=CC1 + [H]", "enthalpy_of_homolysis_kj_per_mol": 451.2}
{"bond": "C-H", "radicals_formed": "C=C[C]1C=CC1 + [H]", "enthalpy_of_homolysis_kj_per_mol": 335.8}
{"bond": "C-H", "radicals_formed": "C=CC1[C]=CC1 + [H]", "enthalpy_of_homolysis_kj_per_mol": 466.7}
{"bond": "C-H", "radicals_formed": "C=CC1C=[C]C1 + [H]", "enthalpy_of_homolysis_kj_per_mol": 466.7}
{"bond": "C-H", "radicals_formed": "C=CC1[CH]C=C1 + [H]", "enthalpy_of_homolysis_kj_per_mol": 379.2}

C=CCC1=CC(CN)C1

{"bond": "C-C", "radicals_formed": "[CH]=C + [CH2]C1=CC(CN)C1", "enthalpy_of_homolysis_kj_per_mol": 358.0}
{"bond": "C-C", "radicals_formed": "[CH2]C=C + NCC1C=[C]C1", "enthalpy_of_homolysis_kj_per_mol": 371.8}
{"bond": "C-C", "radicals_formed": "C=CCC1=C[CH]C1 + [CH2]N", "enthalpy_of_homolysis_kj_per_mol": 311.3}
{"bond": "C-N", "radicals_formed": "[CH2]C1C=C(CC=C)C1 + [NH2]", "enthalpy_of_homolysis_kj_per_mol": 356.7}
{"bond": "C-H", "radicals_formed": "[CH]=CCC1=CC(CN)C1 + [H]", "enthalpy_of_homolysis_kj_per_mol": 467.0}
{"bond": "C-H", "radicals_formed": "C=[C]CC1=CC(CN)C1 + [H]", "enthalpy_of_homolysis_kj_per_mol": 453.0}
{"bond": "C-H", "radicals_formed": "C=C[CH]C1=CC(CN)C1 + [H]", "enthalpy_of_homolysis_kj_per_mol": 323.9}
{"bond": "C-H", "radicals_formed": "C=CCC1=[C]C(CN)C1 + [H]", "enthalpy_of_homolysis_kj_per_mol": 466.6}
{"bond": "C-H", "radicals_formed": "C=CCC1=C[C](CN)C1 + [H]", "enthalpy_of_homolysis_kj_per_mol": 378.4}
{"bond": "C-H", "radicals_formed": "C=CCC1=CC([CH]N)C1 + [H]", "enthalpy_of_homolysis_kj_per_mol": 385.0}
{"bond": "N-H", "radicals_formed": "C=CCC1=CC(C[NH])C1 + [H]", "enthalpy_of_homolysis_kj_per_mol": 417.9}
{"bond": "C-H", "radicals_formed": "C=CCC1=CC(CN)[CH]1 + [H]", "enthalpy_of_homolysis_kj_per_mol": 384.1}